# Isomers, computed (gas phase, 298.15 K, machine-learned potential, ±0.2 kcal/mol)

## C7H11NO4

| isomer | relative enthalpy (kcal/mol) |
| --- | --- |
| O=C1[C@@H](CCO)CC[C@@H]1[N+](=O)[O-] | 0.0 |
| O=C1[C@@H](CCO)CC[C@H]1[N+](=O)[O-] | 1.5 |

## C8H9NO2

| isomer | relative enthalpy (kcal/mol) |
| --- | --- |
| C=C/C(Cc1ccco1)=N/O | 0.0 |
| C=C/C(Cc1ccco1)=N\O | 0.6 |

## C6H9N3

| isomer | relative enthalpy (kcal/mol) |
| --- | --- |
| NCc1cccnc1N | 0.0 |
| CCc1cnc(C)nn1 | 27.9 |
| CC(C)c1nccnn1 | 31.6 |
| CN(C)c1cccnn1 | 38.6 |

## C11H10O3

| isomer | relative enthalpy (kcal/mol) |
| --- | --- |
| CC#CCC(=O)/C=C(\O)c1ccco1 | 0.0 |
| CC#CCC(=O)/C=C(/O)c1ccco1 | 11.3 |